## Computed electron affinities of radicals (isolated molecules, 298.15 K, machine-learned potential, ±1.8 kJ/mol)

| radical | anion | electron affinity (kJ/mol) |
| --- | --- | --- |
| FCC1CC[N]1 | FCC1CC[N-]1 | 91 |
| C[C](C(=O)O)N(C)C | C[C-](C(=O)O)N(C)C | 118 |
| [NH]Cc1cc(F)on1 | [NH-]Cc1cc(F)on1 | 131 |
| [O]CCC1CC1 | [O-]CCC1CC1 | 178 |
| [O]CCC(Cl)CCO | [O-]CCC(Cl)CCO | 283 |
| [S]C(=S)CCl | S=C([S-])CCl | 292 |
| [C]#CC(Cl)Cl | [C-]#CC(Cl)Cl | 367 |